**Calculated bond dissociation enthalpy by substituent (isolated molecules, 298.15 K, ±0.5 kcal/mol)**

| substituent | molecule | product | bond dissociation enthalpy (kcal/mol) |
| --- | --- | --- | --- |
| hydroxy | CC(C)c1cc(O)n[nH]1 | CC(C)C1=CC(O)=N[N]1 + [H] | 96.5 |
| chloro | CC(C)c1cc(Cl)n[nH]1 | CC(C)C1=CC(Cl)=N[N]1 + [H] | 102.2 |
| carboxymethyl | CC(C)c1cc(CC(=O)O)n[nH]1 | CC(C)C1=CC(CC(=O)O)=N[N]1 + [H] | 103.5 |
| hydroxymethyl | CC(C)c1cc(CO)n[nH]1 | CC(C)C1=CC(CO)=N[N]1 + [H] | 103.6 |
| H | CC(C)c1ccn[nH]1 | CC(C)C1=CC=N[N]1 + [H] | 105.4 |
| methoxycarbonyl | COC(=O)c1cc(C(C)C)[nH]n1 | COC(=O)C1=N[N]C(C(C)C)=C1 + [H] | 106.3 |

| substituent | molecule | product | bond dissociation enthalpy (kcal/mol) |
| --- | --- | --- | --- |
| 4-(trifluoromethyl)phenyl | CC#CC(O)(O)Cc1ccc(C(F)(F)F)cc1 | CC#CC(O)(O)[CH]c1ccc(C(F)(F)F)cc1 + [H] | 91.1 |
| 4-fluorophenyl | CC#CC(O)(O)Cc1ccc(F)cc1 | CC#CC(O)(O)[CH]c1ccc(F)cc1 + [H] | 91.2 |
| ethynyl | C#CCC(O)(O)C#CC | C#C[CH]C(O)(O)C#CC + [H] | 92.4 |
| methylthio | CC#CC(O)(O)CSC | CC#CC(O)(O)[CH]SC + [H] | 96.7 |
| carboxy | CC#CC(O)(O)CC(=O)O | CC#CC(O)(O)[CH]C(=O)O + [H] | 99.0 |
| fluoromethyl | CC#CC(O)(O)CCF | CC#CC(O)(O)[CH]CF + [H] | 102.6 |
| H | CC#CC(C)(O)O | [CH2]C(O)(O)C#CC + [H] | 103.7 |